One bond to hydrogen stretched or pressed, computed positions (Å) and forces (eV/Å, ±0.009). Atoms in the order of the SMILES, hydrogens last

molecule	bond	relaxed length (Å)	length (Å)	force on H, away from its neighbour (eV/Å)	energy above the relaxed shape (eV)
O=C(/C=C/c1cccs1)CCl	C4–H13	1.085	1.409	-4.721	1.029
O=C1C=CC[C@@H](c2ccc(C(F)(F)F)cc2)C1	C5–H20	1.095	1.424	-4.246	0.952
C=CCC/C(CC)=N\C	C1–H11	1.080	1.296	-4.203	0.555

O=C(/C=C/c1cccs1)CCl

atom x y z Fx Fy Fz
O1 -1.506 -2.139 1.826 -0.076 0.025 0.012
C2 -1.876 -1.070 1.382 0.010 -0.084 0.050
C3 -1.039 -0.211 0.529 0.218 -0.372 0.132
C4 0.217 -0.580 0.226 1.380 -3.366 1.457
C5 1.145 0.153 -0.600 0.113 -0.341 0.158
C6 2.437 -0.216 -0.895 0.037 0.004 -0.007
C7 3.104 0.715 -1.727 0.027 -0.002 -0.012
C8 2.309 1.777 -2.054 -0.001 0.022 -0.020
S9 0.753 1.653 -1.355 -0.039 0.045 -0.006
C10 -3.290 -0.601 1.671 -0.026 -0.003 -0.011
Cl11 -3.317 1.084 2.251 0.000 -0.003 -0.005
H12 -1.463 0.717 0.164 0.048 0.011 -0.019
H13 0.690 -1.794 0.762 -1.650 4.058 -1.761
H14 2.879 -1.125 -0.516 -0.034 0.011 0.003
H15 4.122 0.607 -2.068 -0.017 -0.003 0.007
H16 2.556 2.625 -2.670 -0.010 -0.008 0.010
H17 -3.889 -0.637 0.762 0.012 -0.002 0.016
H18 -3.726 -1.234 2.435 0.005 0.007 -0.003

O=C1C=CC[C@@H](c2ccc(C(F)(F)F)cc2)C1

atom x y z Fx Fy Fz
O1 0.969 3.330 -3.039 -0.003 0.031 -0.016
C2 1.018 2.167 -2.691 0.017 -0.019 0.020
C3 1.465 1.102 -3.609 -0.018 0.065 0.017
C4 1.473 -0.186 -3.241 0.189 -0.187 0.293
C5 0.986 -0.665 -1.907 2.603 -0.377 1.824
C6 0.041 0.342 -1.251 0.354 -0.062 0.238
C7 -0.348 -0.077 0.145 -0.007 -0.006 0.036
C8 -1.672 -0.384 0.449 0.016 0.013 -0.025
C9 -2.040 -0.775 1.731 -0.022 -0.011 0.037
C10 -1.076 -0.859 2.726 -0.035 -0.008 0.009
C11 -1.456 -1.323 4.100 0.004 -0.015 -0.028
F12 -0.676 -0.785 5.043 0.004 0.005 0.009
F13 -1.346 -2.655 4.220 0.005 0.004 0.000
F14 -2.721 -1.013 4.401 -0.013 0.006 0.006
C15 0.251 -0.555 2.442 0.035 0.012 0.011
C16 0.608 -0.167 1.160 -0.012 0.022 0.001
C17 0.665 1.738 -1.283 -0.015 0.046 0.003
H18 1.804 1.421 -4.585 -0.025 -0.009 -0.003
H19 1.848 -0.933 -3.932 -0.012 0.004 0.031
H20 2.104 -0.901 -1.058 -3.315 0.668 -2.568
H21 0.485 -1.628 -2.020 0.266 -0.070 0.203
H22 -0.872 0.375 -1.854 0.009 -0.065 -0.062
H23 -2.425 -0.311 -0.324 -0.006 -0.006 -0.004
H24 -3.071 -1.006 1.957 0.016 0.006 -0.011
H25 0.998 -0.614 3.220 -0.016 -0.002 -0.008
H26 1.642 0.073 0.952 -0.018 -0.003 0.011
H27 1.595 1.740 -0.703 -0.014 -0.024 -0.015
H28 0.006 2.489 -0.848 0.011 -0.020 -0.009

C=CCC/C(CC)=N\C

atom x y z Fx Fy Fz
C1 2.394 -2.987 -0.255 2.894 -1.809 -1.603
C2 1.659 -2.123 -0.952 0.198 -0.106 -0.172
C3 0.504 -1.354 -0.395 -0.001 0.005 0.064
C4 0.754 0.161 -0.435 -0.002 0.005 -0.004
C5 -0.450 0.928 0.062 0.010 -0.014 -0.012
C6 -1.474 1.264 -0.991 -0.026 0.005 -0.005
C7 -2.763 1.860 -0.458 0.030 0.024 0.011
N8 -0.660 1.280 1.267 -0.010 0.018 0.002
C9 0.343 0.967 2.275 -0.011 -0.004 0.013
H10 2.178 -3.194 0.786 0.148 -0.118 -0.029
H11 3.392 -3.617 -0.791 -3.232 2.044 1.745
H12 1.905 -1.935 -1.992 -0.008 0.008 -0.002
H13 -0.398 -1.575 -0.971 0.002 -0.019 -0.008
H14 0.310 -1.670 0.631 -0.007 0.003 0.007
H15 1.638 0.398 0.156 0.011 -0.004 -0.004
H16 0.964 0.458 -1.465 -0.002 -0.005 0.011
H17 -1.681 0.355 -1.564 -0.002 -0.006 -0.005
H18 -1.000 1.948 -1.701 0.004 0.006 -0.002
H19 -3.444 2.087 -1.277 -0.006 -0.002 -0.009
H20 -3.255 1.170 0.224 -0.007 -0.009 0.012
H21 -2.564 2.774 0.098 -0.003 -0.012 -0.009
H22 -0.107 1.075 3.259 0.002 0.000 -0.010
H23 0.746 -0.043 2.189 0.012 -0.015 0.004
H24 1.175 1.671 2.210 0.004 0.007 0.004